(BN)10 clusters by shape (from a machine-learned potential, ±0.4 kcal/mol), calculated

| shape | neighbours per atom | length × width × height (Å) | energy above the lowest of the shapes tried (kcal/mol) |
| --- | --- | --- | --- |
| hollow cage | 3.0 | 4.3 × 4.2 × 3.2 | 0.0 |
| stack of 2 rings of 10 atoms | 3.0 | 4.7 × 4.5 × 1.8 | 99.8 |

Lowest (Å):
N (0.64, -0.83, 2.31); B (-0.45, 0.14, 2.14); B (1.18, 0.23, 1.41); N (0.27, 1.35, 1.82); B (-0.23, -1.52, 1.35); N (-1.42, -0.61, 1.32); N (1.58, 0.01, -0.01); N (0.28, -2.25, 0.24); B (1.19, -1.32, -0.53); B (-0.24, 1.96, 0.64); B (1.19, 1.14, -0.90); N (0.64, 2.44, -0.43); B (-1.61, 0.01, -0.01); N (-1.42, 1.47, -0.15); B (-0.44, -1.92, -0.98); N (-1.41, -0.84, -1.22); N (0.66, -1.57, -1.90); N (0.28, 0.93, -2.09); B (-0.22, -0.40, -2.02); B (-0.45, 1.81, -1.20)

---

(CdSe)18 clusters by shape (machine-learned potential, ±0.017 eV)

shape                        neighbours per atom  length × width × height (Å)  energy above the lowest of the shapes tried (eV)
hollow cage                  3.0                  10.9 × 8.1 × 7.1             0.00
stack of 6 rings of 6 atoms  3.7                  13.7 × 5.7 × 5.0             1.92

Lowest (Å):
Se 0.322 2.685 -5.469
Cd -1.808 1.267 -4.922
Cd -0.241 3.331 -3.005
Se -2.796 2.904 -3.161
Cd 2.031 0.932 -4.909
Se -2.468 -1.092 -5.476
Cd -0.179 -2.228 -4.913
Se 2.195 -1.620 -5.462
Se 1.211 3.879 -1.016
Se 3.938 0.966 -3.142
Cd 2.858 1.924 -1.047
Cd -3.099 1.491 -1.067
Cd -0.255 3.423 1.059
Se -2.773 2.982 1.015
Cd -2.760 -1.899 -3.013
Se -3.972 -0.911 -1.032
Se -1.112 -3.898 -3.154
Cd 3.028 -1.459 -2.995
Se 2.764 -2.994 -1.009
Cd 0.248 -3.442 -1.053
Se 3.976 0.897 1.041
Cd 3.096 -1.503 1.071
Se 1.104 3.879 3.161
Cd 2.757 1.884 3.018
Cd -3.032 1.443 2.998
Cd 0.176 2.207 4.922
Se -2.200 1.603 5.466
Cd -2.858 -1.944 1.055
Se -3.940 -0.983 3.147
Se -1.216 -3.903 1.023
Se 2.793 -2.919 3.163
Cd 0.239 -3.350 3.010
Se 2.466 1.074 5.482
Cd 1.805 -1.284 4.925
Cd -2.033 -0.949 4.914
Se -0.324 -2.702 5.473

---

(SiC)10 clusters by shape (±1.7 kJ/mol)

{"shape": "stack of 2 rings of 10 atoms", "neighbours per atom": "3.0", "length × width × height (Å)": "5.8 × 5.6 × 2.1", "energy above the lowest of the shapes tried (kJ/mol)": "292"}
{"shape": "block of 2 × 2 × 5 atoms", "neighbours per atom": "3.6", "length × width × height (Å)": "7.4 × 2.2 × 2.2", "energy above the lowest of the shapes tried (kJ/mol)": "501"}
{"shape": "hollow cage", "neighbours per atom": "3.0", "length × width × height (Å)": "5.2 × 5.1 × 4.0", "energy above the lowest of the shapes tried (kJ/mol)": "0"}

Lowest (Å):
C 0.801 -1.004 2.798
Si -0.587 0.196 2.703
Si 1.531 0.279 1.757
C 0.392 1.654 2.304
Si -0.249 -1.901 1.663
C -1.717 -0.782 1.650
C 1.952 -0.004 -0.004
C 0.363 -2.813 0.298
Si 1.503 -1.665 -0.634
Si -0.248 2.376 0.842
Si 1.504 1.377 -1.122
C 0.777 2.917 -0.519
Si -1.943 0.005 0.035
C -1.730 1.798 -0.096
Si -0.631 -2.418 -1.151
C -1.749 -1.004 -1.457
C 0.749 -1.917 -2.256
C 0.343 1.157 -2.567
Si -0.287 -0.473 -2.452
Si -0.624 2.226 -1.488

---

MgS clusters by size (errors not measured)

units,neighbours per atom,mean bond (Å),"binding energy per unit, from single units (kcal/mol)"
2,2.0,2.30,57.4
3,2.0,2.27,74.4
4,3.0,2.41,88.1
5,2.8,2.38,88.4
6,3.0,2.39,96.6
8,3.0,2.38,99.9